## Vibrations, calculated (gas phase, harmonic)

### CO/C(=C\c1ncccc1F)CO, C9H10FNO2

Frequencies (harmonic, cm-1): 46, 55, 80, 115, 140, 179, 224, 242, 272, 285, 341, 356, 386, 478, 492, 534, 556, 593, 622, 711, 759, 810, 822, 826, 856, 896, 946, 987, 999, 1060, 1077, 1096, 1117, 1183, 1184, 1209, 1226, 1241, 1267, 1288, 1320, 1363, 1401, 1431, 1475, 1489, 1493, 1496, 1501, 1517, 1608, 1645, 1707, 3008, 3047, 3132, 3138, 3167, 3178, 3194, 3208, 3221, 3827
Zero-point energy: 113.1 kcal/mol
Entropy at 298.15 K (vibrations below 60 cm^-1 counted as 60): 460.3 J/(mol K)
Rotational constants (GHz): 1.538, 0.477, 0.392

### CO/C(=C/c1ncon1)[C@H]1CCS[C@H](Br)C1, C10H13BrN2O2S

Frequencies (harmonic, cm-1): 12, 32, 49, 81, 101, 109, 142, 160, 216, 224, 245, 272, 282, 286, 330, 383, 400, 444, 497, 500, 606, 619, 644, 654, 678, 726, 753, 794, 838, 852, 892, 897, 911, 929, 950, 974, 1000, 1011, 1041, 1069, 1095, 1126, 1155, 1158, 1182, 1184, 1211, 1228, 1246, 1271, 1279, 1308, 1327, 1336, 1346, 1385, 1388, 1395, 1414, 1470, 1475, 1478, 1487, 1506, 1508, 1523, 1584, 1704, 3029, 3034, 3045, 3050, 3085, 3097, 3102, 3112, 3124, 3129, 3163, 3223, 3274
Zero-point energy: 142.7 kcal/mol
Entropy at 298.15 K (vibrations below 60 cm^-1 counted as 60): 530.5 J/(mol K)
Rotational constants (GHz): 0.471, 0.251, 0.197

### CO/C(=C/c1ncon1)[C@H]1CCS[C@@H](Br)C1, C10H13BrN2O2S

Frequencies (harmonic, cm-1): 21, 46, 54, 78, 106, 118, 127, 167, 211, 225, 234, 257, 268, 270, 309, 386, 405, 413, 466, 510, 611, 617, 654, 685, 696, 733, 752, 804, 831, 843, 898, 908, 913, 930, 943, 977, 1024, 1031, 1058, 1078, 1094, 1126, 1142, 1152, 1176, 1182, 1209, 1219, 1233, 1256, 1294, 1307, 1324, 1327, 1342, 1357, 1374, 1388, 1436, 1471, 1477, 1481, 1488, 1506, 1515, 1524, 1589, 1689, 3032, 3038, 3045, 3049, 3064, 3084, 3092, 3105, 3109, 3120, 3168, 3229, 3276
Zero-point energy: 142.6 kcal/mol
Entropy at 298.15 K (vibrations below 60 cm^-1 counted as 60): 533.9 J/(mol K)
Rotational constants (GHz): 0.587, 0.176, 0.160

### CO/C(=C/n1ncnn1)C(F)F, C5H6F2N4O

Frequencies (harmonic, cm-1): 15, 34, 94, 127, 144, 200, 264, 268, 276, 322, 379, 486, 542, 666, 698, 700, 718, 817, 820, 896, 908, 1022, 1040, 1100, 1109, 1138, 1162, 1175, 1182, 1226, 1243, 1318, 1332, 1377, 1401, 1422, 1466, 1484, 1495, 1509, 1516, 1735, 3027, 3099, 3175, 3196, 3266, 3298
Zero-point energy: 79.9 kcal/mol
Entropy at 298.15 K (vibrations below 60 cm^-1 counted as 60): 434.2 J/(mol K)
Rotational constants (GHz): 1.579, 0.602, 0.475

### CO/C(=N/[C@H]1C[C@](NO)(OC)[C@H]1S(N)(=O)=O)[C@@H]1CCSC1, C11H21N3O5S2

Frequencies (harmonic, cm-1): 12, 22, 44, 56, 73, 87, 92, 111, 116, 139, 141, 161, 168, 182, 212, 219, 243, 252, 263, 277, 281, 300, 305, 334, 354, 376, 386, 408, 470, 478, 493, 503, 524, 567, 612, 630, 646, 701, 704, 708, 742, 769, 798, 813, 846, 880, 891, 908, 918, 928, 943, 962, 985, 1001, 1030, 1041, 1056, 1075, 1082, 1085, 1103, 1110, 1122, 1142, 1169, 1184, 1186, 1191, 1196, 1202, 1224, 1232, 1246, 1252, 1256, 1266, 1278, 1304, 1309, 1330, 1334, 1347, 1376, 1381, 1387, 1410, 1466, 1477, 1479, 1489, 1493, 1496, 1499, 1507, 1509, 1512, 1518, 1589, 1716, 3026, 3049, 3052, 3062, 3071, 3079, 3087, 3092, 3095, 3098, 3107, 3125, 3133, 3151, 3152, 3155, 3168, 3452, 3495, 3626, 3831
Zero-point energy: 215.6 kcal/mol
Entropy at 298.15 K (vibrations below 60 cm^-1 counted as 60): 654.9 J/(mol K)
Rotational constants (GHz): 0.480, 0.169, 0.157

### CO/C(=N/[C@H]1C[C@@](NO)(OC)[C@H]1S(N)(=O)=O)[C@@H]1CCSC1, C11H21N3O5S2

Frequencies (harmonic, cm-1): 26, 35, 41, 57, 60, 73, 98, 103, 108, 128, 136, 152, 170, 178, 195, 208, 223, 243, 244, 260, 292, 305, 309, 322, 345, 369, 390, 413, 420, 475, 494, 503, 541, 567, 579, 632, 635, 659, 697, 703, 729, 763, 777, 797, 838, 855, 885, 899, 908, 934, 956, 981, 987, 1002, 1035, 1039, 1066, 1073, 1080, 1100, 1109, 1113, 1132, 1149, 1178, 1182, 1186, 1189, 1194, 1207, 1229, 1231, 1239, 1241, 1252, 1272, 1293, 1302, 1306, 1325, 1334, 1349, 1374, 1377, 1383, 1393, 1468, 1478, 1480, 1487, 1489, 1490, 1501, 1504, 1509, 1512, 1519, 1566, 1714, 3014, 3048, 3049, 3057, 3062, 3076, 3076, 3080, 3096, 3103, 3125, 3129, 3139, 3150, 3151, 3160, 3170, 3476, 3520, 3643, 3827
Zero-point energy: 215.2 kcal/mol
Entropy at 298.15 K (vibrations below 60 cm^-1 counted as 60): 664.9 J/(mol K)
Rotational constants (GHz): 0.415, 0.172, 0.160